## Reaction enthalpies from bond strengths (calculated, gas phase, 298.15 K, bond dissociation enthalpies in kJ/mol, ±3 kJ/mol)

CC(=O)c1ccc(C(=O)OO)cc1 + CCl -> C + CC(=O)c1ccc(C(=O)OO)cc1Cl; broken H-C in CC(=O)c1ccc(C(=O)OO)cc1 470.1, C-Cl in CCl 349.7; formed H-C in C 438.0, C-Cl in CC(=O)c1ccc(C(=O)OO)cc1Cl 383.1; ΔH 819.8 - 821.1 = -1.3 kJ/mol

CC(=O)c1ccc(C(C)(C)C)cc1 + CCl -> C + CC(=O)c1ccc(C(C)(C)C)cc1Cl; broken H-C in CC(=O)c1ccc(C(C)(C)C)cc1 466.5, C-Cl in CCl 349.7; formed H-C in C 438.0, C-Cl in CC(=O)c1ccc(C(C)(C)C)cc1Cl 384.6; ΔH 816.2 - 822.6 = -6.4 kJ/mol

CC(C)(C)c1ccc(-c2ccccc2)cc1 + N -> Nc1ccccc1 + CC(C)(C)c1ccccc1; broken C-C in CC(C)(C)c1ccc(-c2ccccc2)cc1 495.4, N-H in N 448.6; formed C-N in Nc1ccccc1 434.9, C-H in CC(C)(C)c1ccccc1 472.6; ΔH 944.0 - 907.5 = 36.5 kJ/mol